Computed positions (Å) and forces (meV/Å, ±9), one bond to hydrogen stretched or pressed. Atoms in the order of the SMILES, hydrogens last

molecule	bond	relaxed length (Å)	length (Å)	force on H, away from its neighbour (meV/Å)	energy above the relaxed shape (meV)
N[C@@H](CO)C(F)F	N1–H9	1.012	1.213	-4816	600
CS/C=C/C=C/C=C\C(=O)O	C1–H13	1.086	0.999	3803	152
C[S@@](=O)[C@@H](Cl)CCc1ccc(Cl)cc1	C6–H19	1.092	1.310	-3886	521

# N[C@@H](CO)C(F)F

Positions:
N1 1.036 -0.834 -0.622
C2 0.405 0.293 0.059
C3 -0.760 0.766 -0.798
O4 -1.652 -0.292 -1.073
C5 -0.091 -0.190 1.403
F6 -0.579 0.861 2.107
F7 0.955 -0.699 2.117
H8 1.517 -0.510 -1.451
H9 1.867 -1.353 0.094
H10 1.079 1.134 0.256
H11 -0.360 1.195 -1.723
H12 -1.322 1.542 -0.282
H13 -1.099 -1.047 -1.305
H14 -0.861 -0.954 1.334

Forces:
N1 2779 -2138 2615
C2 230 -19 163
C3 -19 -1 -50
O4 12 -32 -13
C5 -5 -34 -3
F6 0 -4 3
F7 -27 25 41
H8 223 -28 88
H9 -3183 2220 -2859
H10 -23 5 -1
H11 -6 1 -3
H12 31 -22 3
H13 -25 15 11
H14 16 11 4

# CS/C=C/C=C/C=C\C(=O)O

Positions:
C1 4.341 -0.830 2.753
S2 3.360 0.587 2.227
C3 2.261 -0.202 1.135
C4 1.079 0.322 0.760
C5 0.232 -0.308 -0.219
C6 -0.957 0.195 -0.621
C7 -1.754 -0.488 -1.608
C8 -2.947 -0.111 -2.111
C9 -3.671 1.106 -1.720
O10 -3.328 1.944 -0.921
O11 -4.843 1.203 -2.392
H12 4.790 -1.321 1.893
H13 5.066 -0.474 3.341
H14 3.734 -1.534 3.316
H15 2.602 -1.141 0.711
H16 0.739 1.254 1.196
H17 0.584 -1.242 -0.649
H18 -1.328 1.123 -0.211
H19 -1.335 -1.413 -1.991
H20 -3.434 -0.724 -2.855
H21 -5.253 2.021 -2.087

Forces:
C1 -2626 -1308 -2124
S2 -31 -22 -20
C3 -33 17 -22
C4 48 -15 16
C5 -30 -14 -16
C6 23 -22 -10
C7 37 -11 3
C8 -30 4 -5
C9 -30 -10 -33
O10 15 20 26
O11 24 -14 -3
H12 -56 -21 -26
H13 2759 1363 2234
H14 -39 -20 -54
H15 4 -1 2
H16 -10 15 6
H17 -4 13 3
H18 -4 10 2
H19 -8 14 9
H20 0 -2 3
H21 -7 8 6

# C[S@@](=O)[C@@H](Cl)CCc1ccc(Cl)cc1

Positions:
C1 0.172 -1.991 -3.210
S2 0.842 -2.629 -1.673
O3 2.220 -2.092 -1.562
C4 -0.158 -1.583 -0.555
Cl5 -1.852 -2.130 -0.641
C6 0.399 -1.689 0.847
C7 -0.300 -0.758 1.842
C8 -0.252 0.684 1.410
C9 -1.393 1.326 0.936
C10 -1.349 2.646 0.498
C11 -0.141 3.327 0.536
Cl12 -0.071 4.972 -0.002
C13 1.014 2.711 1.002
C14 0.949 1.394 1.435
H15 0.347 -0.917 -3.244
H16 -0.886 -2.228 -3.280
H17 0.724 -2.485 -4.007
H18 -0.121 -0.561 -0.930
H19 0.308 -2.931 1.253
H20 1.460 -1.438 0.777
H21 0.186 -0.872 2.812
H22 -1.338 -1.067 1.963
H23 -2.333 0.790 0.905
H24 -2.236 3.142 0.134
H25 1.945 3.259 1.024
H26 1.849 0.912 1.797

Forces:
C1 3 5 -26
S2 44 -11 23
O3 -41 -4 -4
C4 -54 -248 102
Cl5 6 18 -14
C6 -277 -3077 1032
C7 -34 -206 76
C8 39 -5 -34
C9 -30 11 -12
C10 27 -9 17
C11 -9 17 -12
Cl12 1 -18 3
C13 19 10 6
C14 15 -19 3
H15 6 3 -1
H16 -4 2 4
H17 -6 6 12
H18 22 24 28
H19 295 3670 -1244
H20 4 -182 59
H21 -9 2 -13
H22 16 8 5
H23 1 -4 -3
H24 -11 6 -4
H25 -14 -6 2
H26 -9 12 -3